Computed conformers (isolated molecules, atoms numbered as in the SMILES, hydrogens last, ±0.004 eV)

**C[Si](C)(C)Oc1noc(Sc2nnsn2)n1**

conformer,shape,ΔE (eV)
1,C1-Si2-O5-C6 65°; Si2-O5-C6-N7 174°; O8-C9-S10-C11 -174°; C9-S10-C11-N12 74°,0.000
2,C1-Si2-O5-C6 -54°; Si2-O5-C6-N7 166°; O8-C9-S10-C11 -169°; C9-S10-C11-N12 62°,0.001
3,C1-Si2-O5-C6 178°; Si2-O5-C6-N7 5°; O8-C9-S10-C11 -169°; C9-S10-C11-N12 73°,0.011
4,C1-Si2-O5-C6 -59°; Si2-O5-C6-N7 -4°; O8-C9-S10-C11 44°; C9-S10-C11-N12 36°,0.018
5,C1-Si2-O5-C6 58°; Si2-O5-C6-N7 -173°; O8-C9-S10-C11 45°; C9-S10-C11-N12 37°,0.031

**CCO[C@@H]1NCCC[C@]1(CCc1nnccc1CO)[C@@H](C)CC#N**

conformer,shape,ΔE (eV)
1,C1-C2-O3-C4 -169°; C2-O3-C4-N5 -67°; C8-C9-C10-C11 -178°; C9-C10-C11-C12 -64°; C10-C11-C12-N13 115°; O3 on C4 axial; C10 on C9 axial; C20 on C9 equatorial,0.000
2,C1-C2-O3-C4 -173°; C2-O3-C4-N5 -71°; C8-C9-C10-C11 68°; C9-C10-C11-C12 81°; C10-C11-C12-N13 33°,0.179
3,C1-C2-O3-C4 -69°; C2-O3-C4-N5 -77°; C8-C9-C10-C11 -165°; C9-C10-C11-C12 -160°; C10-C11-C12-N13 96°; O3 on C4 equatorial; C10 on C9 equatorial; C20 on C9 axial; hydrogen bond O19-H···N24 2.06 Å,0.183
4,C1-C2-O3-C4 -180°; C2-O3-C4-N5 -71°; C8-C9-C10-C11 178°; C9-C10-C11-C12 -174°; C10-C11-C12-N13 -16°,0.274
5,C1-C2-O3-C4 178°; C2-O3-C4-N5 -71°; C8-C9-C10-C11 -54°; C9-C10-C11-C12 155°; C10-C11-C12-N13 -80°,0.286

**CCO[C@@H]1NCCC[C@]1(CCc1nnccc1CO)[C@H](C)CC#N**

conformer,shape,ΔE (eV)
1,C1-C2-O3-C4 -173°; C2-O3-C4-N5 -71°; C8-C9-C10-C11 -180°; C9-C10-C11-C12 -67°; C10-C11-C12-N13 117°; O3 on C4 axial; C10 on C9 axial; C20 on C9 equatorial,0.000
2,C1-C2-O3-C4 -171°; C2-O3-C4-N5 -63°; C8-C9-C10-C11 -47°; C9-C10-C11-C12 -171°; C10-C11-C12-N13 -19°; O3 on C4 axial; C10 on C9 axial; C20 on C9 equatorial,0.051
3,C1-C2-O3-C4 179°; C2-O3-C4-N5 -70°; C8-C9-C10-C11 -169°; C9-C10-C11-C12 -172°; C10-C11-C12-N13 -89°; O3 on C4 equatorial; C10 on C9 equatorial; C20 on C9 axial,0.148
4,C1-C2-O3-C4 70°; C2-O3-C4-N5 -108°; C8-C9-C10-C11 -40°; C9-C10-C11-C12 75°; C10-C11-C12-N13 34°; O3 on C4 equatorial; C10 on C9 equatorial; C20 on C9 axial; hydrogen bond O19-H···N24 2.06 Å,0.149
5,C1-C2-O3-C4 -65°; C2-O3-C4-N5 -55°; C8-C9-C10-C11 -172°; C9-C10-C11-C12 -180°; C10-C11-C12-N13 20°; O3 on C4 axial; C10 on C9 axial; C20 on C9 equatorial,0.168